Heats of reaction, calculated (isolated molecules, 298.15 K, ±0.6 kcal/mol):

reaction,type,ΔH (kcal/mol),ΔG (kcal/mol)
Nc1cccc(F)n1 + nitric acid (O[N+](=O)[O-]) = Nc1ccc([N+](=O)[O-])c(F)n1 + water (O),nitration of the aromatic ring with nitric acid,-24.2,-23.0
Nc1cccc(F)n1 + chlorine (ClCl) = Nc1cc(Cl)cc(F)n1 + hydrogen chloride (Cl),chlorination of the aromatic ring,-28.9,-28.5
Nc1cccc(F)n1 + nitric acid (O[N+](=O)[O-]) = Nc1nc(F)ccc1[N+](=O)[O-] + water (O),nitration of the aromatic ring with nitric acid,-31.5,-30.1
Nc1cccc(F)n1 + chlorine (ClCl) = Nc1nc(F)ccc1Cl + hydrogen chloride (Cl),chlorination of the aromatic ring,-29.0,-28.5
Nc1cccc(N)n1 + chlorine (ClCl) = Nc1cc(Cl)cc(N)n1 + hydrogen chloride (Cl),chlorination of the aromatic ring,-30.0,-30.0
Nc1cccc(N)n1 + nitric acid (O[N+](=O)[O-]) = Nc1ccc([N+](=O)[O-])c(N)n1 + water (O),nitration of the aromatic ring with nitric acid,-34.7,-33.9
Nc1cccc(N)n1 + nitric acid (O[N+](=O)[O-]) = Nc1cc([N+](=O)[O-])cc(N)n1 + water (O),nitration of the aromatic ring with nitric acid,-29.9,-28.6
Nc1cccc(N)n1 + chlorine (ClCl) = Nc1ccc(Cl)c(N)n1 + hydrogen chloride (Cl),chlorination of the aromatic ring,-29.5,-29.4
Nc1cccc(O)n1 + nitric acid (O[N+](=O)[O-]) = Nc1nc(O)ccc1[N+](=O)[O-] + water (O),nitration of the aromatic ring with nitric acid,-33.1,-31.8
Nc1cccc(O)n1 + nitric acid (O[N+](=O)[O-]) = Nc1ccc([N+](=O)[O-])c(O)n1 + water (O),nitration of the aromatic ring with nitric acid,-31.7,-30.0
Nc1cccc(O)n1 + chlorine (ClCl) = Nc1cc(Cl)cc(O)n1 + hydrogen chloride (Cl),chlorination of the aromatic ring,-29.5,-29.0
Nc1cccc(O)n1 + chlorine (ClCl) = Nc1nc(O)ccc1Cl + hydrogen chloride (Cl),chlorination of the aromatic ring,-29.2,-28.7